One bond to hydrogen stretched or pressed, calculated positions (Å) and forces (kJ/mol/Å, ±0.9). Atoms in the order of the SMILES, hydrogens last

molecule                  bond     relaxed length (Å)  length (Å)  force on H, away from its neighbour (kJ/mol/Å)  energy above the relaxed shape (kJ/mol)
C=CO[C@H](C)/C=C\C#CC     C2–H13   1.080               1.187       -267.8                                          15.8
CCC(=O)SCCCO              C6–H15   1.088               1.306       -379.8                                          50.8
O=C(/C=C\CF)OC[SiH3]      Si9–H18  1.473               1.296       472.4                                           36.4
C=C(N)CO/C=C/c1ccc(F)cc1  C1–H16   1.081               1.298       -404.9                                          53.6

**C=CO[C@H](C)/C=C\C#CC**

atom x y z Fx Fy Fz
C1 -2.480 0.336 -0.265 -9.5 -1.8 -2.7
C2 -2.485 -0.930 -0.684 -199.5 -121.7 -73.4
O3 -1.437 -1.784 -0.800 -16.9 0.8 -2.8
C4 -0.150 -1.285 -0.425 0.8 3.3 1.0
C5 0.859 -2.252 -1.010 2.4 0.1 2.4
C6 -0.034 -1.214 1.066 -1.4 -3.8 -0.9
C7 0.493 -0.189 1.746 2.2 3.4 1.3
C8 0.970 1.010 1.136 -0.1 -0.2 -0.2
C9 1.369 2.037 0.639 0.1 0.3 -0.6
C10 1.855 3.273 0.034 -0.8 1.7 2.7
H11 -1.598 0.857 0.072 0.2 -2.5 -0.6
H12 -3.420 0.865 -0.256 -0.2 1.1 0.2
H13 -3.484 -1.470 -1.030 225.2 122.0 78.1
H14 -0.010 -0.292 -0.859 0.1 -1.1 0.5
H15 0.723 -3.244 -0.580 -0.6 0.2 -0.3
H16 0.732 -2.318 -2.088 -0.4 0.0 -1.5
H17 1.869 -1.911 -0.788 -2.0 -0.2 -0.4
H18 -0.381 -2.087 1.607 0.3 1.0 -1.0
H19 0.568 -0.247 2.824 -0.4 -0.5 0.4
H20 2.346 3.896 0.779 -0.4 -0.6 -1.0
H21 1.032 3.841 -0.396 0.4 -1.1 0.0
H22 2.571 3.059 -0.757 0.5 -0.3 -1.1

**CCC(=O)SCCCO**

atom x y z Fx Fy Fz
C1 -2.184 1.951 -0.924 2.2 -0.5 -1.7
C2 -1.971 0.560 -1.516 -1.3 1.4 -0.2
C3 -0.632 0.006 -1.093 2.4 -1.2 1.6
O4 0.411 0.581 -1.318 2.5 1.0 -0.4
S5 -0.746 -1.531 -0.240 2.4 -11.3 1.8
C6 0.991 -1.886 0.108 23.5 -327.9 -27.4
C7 1.454 -1.422 1.482 3.9 -22.0 1.8
C8 1.495 0.089 1.639 -3.6 5.3 -8.2
O9 2.404 0.698 0.743 -0.4 -1.2 1.3
H10 -3.123 2.372 -1.275 0.1 -0.3 0.2
H11 -2.215 1.907 0.164 -0.4 -0.1 0.8
H12 -1.372 2.612 -1.217 -1.3 -0.4 0.3
H13 -2.767 -0.122 -1.221 -0.3 -0.1 0.0
H14 -1.957 0.613 -2.606 0.2 -0.6 0.2
H15 1.104 -3.182 -0.008 -31.0 377.2 31.6
H16 1.574 -1.420 -0.687 2.0 -18.8 -2.2
H17 0.807 -1.848 2.253 0.4 0.8 -0.2
H18 2.462 -1.810 1.644 -1.9 0.7 -0.4
H19 1.833 0.336 2.644 -0.1 -2.1 0.5
H20 0.491 0.510 1.517 1.1 -0.5 1.2
H21 1.956 0.768 -0.107 -0.3 1.0 -0.7

**O=C(/C=C\CF)OC[SiH3]**

atom x y z Fx Fy Fz
O1 0.797 -1.106 -0.073 0.5 -0.7 -0.6
C2 -0.011 -0.216 -0.201 -0.4 0.0 1.1
C3 -1.029 -0.143 -1.260 0.4 1.1 -0.8
C4 -1.134 -1.091 -2.196 -1.4 -0.1 -1.0
C5 -0.286 -2.316 -2.317 -0.9 -1.5 -0.6
F6 -0.720 -3.039 -3.421 0.8 1.3 1.1
O7 -0.086 0.843 0.625 -1.7 0.7 -1.6
C8 0.878 0.846 1.697 -0.4 -4.4 6.2
Si9 0.584 2.397 2.720 -55.2 -371.7 259.6
H10 -1.691 0.711 -1.255 0.4 -1.0 -0.1
H11 -1.897 -0.997 -2.959 1.2 -0.1 1.2
H12 0.764 -2.070 -2.461 -0.3 -0.1 -0.2
H13 -0.368 -2.953 -1.439 0.2 0.7 -0.3
H14 1.885 0.821 1.277 1.0 -0.3 -0.3
H15 0.762 -0.061 2.291 0.8 -0.9 -2.1
H16 1.572 2.404 3.814 1.5 -3.0 4.9
H17 -0.779 2.375 3.279 -2.6 -3.6 3.5
H18 0.739 3.450 1.980 56.4 383.7 -269.8

**C=C(N)CO/C=C/c1ccc(F)cc1**

atom x y z Fx Fy Fz
C1 0.722 1.637 3.059 214.3 -138.1 256.4
C2 -0.503 1.150 2.830 8.9 -19.3 23.3
N3 -1.098 0.114 3.538 -2.3 0.7 -2.3
C4 -1.431 1.806 1.843 -1.3 4.2 -1.3
O5 -2.195 0.870 1.089 2.1 1.4 1.8
C6 -1.559 0.221 0.080 2.8 -0.9 -2.6
C7 -0.258 0.268 -0.233 -4.7 0.8 1.6
C8 0.311 -0.457 -1.375 2.3 -2.8 -2.2
C9 -0.432 -0.769 -2.519 1.4 0.3 0.8
C10 0.132 -1.480 -3.571 -0.7 0.3 0.9
C11 1.457 -1.865 -3.479 -2.4 0.4 -0.8
F12 2.009 -2.546 -4.498 0.1 -0.1 -0.1
C13 2.233 -1.558 -2.378 5.5 -0.7 2.5
C14 1.652 -0.853 -1.332 -3.5 0.9 -2.3
H15 1.084 2.482 2.493 14.5 -3.1 12.0
H16 1.491 1.143 3.980 -241.2 152.7 -287.2
H17 -0.455 -0.487 4.025 1.2 2.1 -1.0
H18 -1.776 -0.402 3.001 0.0 0.2 0.4
H19 -2.177 2.388 2.382 2.1 -1.8 -0.2
H20 -0.873 2.462 1.174 0.9 1.4 -0.9
H21 -2.263 -0.383 -0.477 0.0 0.2 0.9
H22 0.434 0.810 0.395 1.1 0.6 0.2
H23 -1.455 -0.433 -2.603 -0.1 -0.2 0.1
H24 -0.435 -1.719 -4.458 -0.2 -0.4 -0.7
H25 3.267 -1.868 -2.347 -2.1 0.7 -0.2
H26 2.245 -0.611 -0.460 1.0 0.2 0.8